Computed vibrations (gas phase, harmonic)

**CSCNC(=O)c1cccc(C(C)=O)c1, C11H13NO2S**

Frequencies (harmonic, cm-1): 23, 34, 50, 71, 83, 108, 142, 169, 174, 187, 206, 249, 304, 336, 339, 414, 421, 434, 481, 516, 537, 596, 610, 666, 700, 710, 745, 757, 776, 829, 840, 941, 943, 957, 978, 985, 1013, 1016, 1032, 1048, 1063, 1103, 1117, 1166, 1188, 1255, 1277, 1312, 1317, 1342, 1349, 1366, 1394, 1461, 1465, 1473, 1478, 1487, 1488, 1512, 1554, 1633, 1649, 1733, 1747, 3048, 3051, 3080, 3119, 3141, 3150, 3153, 3168, 3192, 3197, 3207, 3216, 3639
Zero-point energy: 6.057 eV
Entropy at 298.15 K (vibrations below 60 cm^-1 counted as 60): 528.3 J/(mol K)
Rotational constants (GHz): 1.010, 0.251, 0.218

**CSCNC(=O)c1cccc(C(C)C)c1, C12H17NOS**

Frequencies (harmonic, cm-1): 23, 28, 40, 73, 90, 118, 130, 166, 182, 206, 234, 245, 251, 271, 317, 321, 351, 417, 423, 460, 508, 542, 574, 599, 669, 708, 713, 742, 764, 774, 821, 836, 918, 929, 932, 944, 956, 974, 980, 998, 1016, 1036, 1070, 1071, 1122, 1141, 1159, 1182, 1193, 1232, 1263, 1298, 1311, 1338, 1347, 1352, 1365, 1369, 1402, 1422, 1463, 1470, 1473, 1488, 1493, 1498, 1509, 1513, 1523, 1544, 1631, 1655, 1733, 3031, 3034, 3041, 3050, 3078, 3105, 3110, 3116, 3119, 3141, 3149, 3154, 3175, 3184, 3188, 3201, 3632
Zero-point energy: 7.341 eV
Entropy at 298.15 K (vibrations below 60 cm^-1 counted as 60): 537.8 J/(mol K)
Rotational constants (GHz): 1.153, 0.226, 0.213

**CSCNC(=O)c1cccc(N(C)C)c1, C11H16N2OS**

Frequencies (harmonic, cm-1): 23, 34, 59, 73, 91, 116, 130, 164, 171, 180, 191, 231, 258, 287, 304, 332, 410, 424, 435, 475, 503, 541, 557, 591, 666, 696, 708, 742, 758, 775, 803, 845, 883, 906, 942, 979, 981, 984, 1011, 1041, 1077, 1087, 1124, 1135, 1153, 1166, 1196, 1208, 1257, 1270, 1292, 1334, 1342, 1358, 1365, 1387, 1450, 1463, 1472, 1474, 1488, 1489, 1497, 1504, 1519, 1532, 1540, 1547, 1625, 1655, 1729, 2984, 2990, 3050, 3078, 3085, 3094, 3136, 3140, 3145, 3149, 3153, 3184, 3200, 3224, 3232, 3637
Zero-point energy: 7.037 eV
Entropy at 298.15 K (vibrations below 60 cm^-1 counted as 60): 538.9 J/(mol K)
Rotational constants (GHz): 1.121, 0.239, 0.216